## Conformers of FC(F)/C=C/C=C\C=C/[SiH3], computed (gas phase, atoms numbered as in the SMILES, hydrogens last, machine-learned potential, ±0.1 kcal/mol)

conformer	shape	relative energy (kcal/mol)
1	F1-C2-C4-C5 -121°; C4-C5-C6-C7 180°; C6-C7-C8-C9 178°	0.00
2	F1-C2-C4-C5 120°; C4-C5-C6-C7 -173°; C6-C7-C8-C9 51°	2.09
3	F1-C2-C4-C5 -120°; C4-C5-C6-C7 -41°; C6-C7-C8-C9 172°	2.79
4	F1-C2-C4-C5 -126°; C4-C5-C6-C7 173°; C6-C7-C8-C9 -51°	2.79
5	F1-C2-C4-C5 6°; C4-C5-C6-C7 -42°; C6-C7-C8-C9 173°	3.72